Tautomeric equilibria (computed, gas phase, 298.15 K, ±0.5 kcal/mol)

tautomer A	tautomer B	ΔH (A to B) (kcal/mol)	ΔG (A to B) (kcal/mol)
CCC(O)=Nc1cccc(O)c1	CCC(=O)Nc1cccc(O)c1	-11.3	-11.7
CC=C(O)N=C1C=CCC(O)=C1	CCC(=O)Nc1cccc(O)c1	-41.9	-41.7
CCC(=O)N=C1CC=CC(=O)C1	CCC(=O)Nc1cccc(O)c1	-25.4	-24.7
CCC(=O)N=C1C=CCC(=O)C1	CCC(=O)Nc1cccc(O)c1	-24.7	-24.0